Bond dissociation enthalpy by substituent (calculated, gas phase, 298.15 K, ±0.5 kcal/mol)

| substituent | molecule | product | bond dissociation enthalpy (kcal/mol) |
| --- | --- | --- | --- |
| dimethylamino | CC(=O)NCC(CC=O)N(C)C | [CH2]C(CNC(C)=O)N(C)C + [CH]=O | 83.0 |
| isopropyl | CC(=O)NCC(CC=O)C(C)C | [CH2]C(CNC(C)=O)C(C)C + [CH]=O | 84.4 |
| methyl | CC(=O)NCC(C)CC=O | [CH2]C(C)CNC(C)=O + [CH]=O | 85.1 |
| cyano | CC(=O)NCC(C#N)CC=O | [CH2]C(C#N)CNC(C)=O + [CH]=O | 85.3 |
| H | CC(=O)NCCCC=O | [CH2]CCNC(C)=O + [CH]=O | 85.4 |
| hydroxy | CC(=O)NCC(O)CC=O | [CH2]C(O)CNC(C)=O + [CH]=O | 86.5 |